Bond lengths and angles (computed, isolated molecules, atoms numbered as in the SMILES, hydrogens last):

C#C[C@@H]1N[C@@H]1c1ccco1

| bond | length (Å) |
| --- | --- |
| C1#C2 | 1.206 |
| C2-C3 | 1.438 |
| C3-N4 | 1.476 |
| N4-C5 | 1.463 |
| C5-C6 | 1.467 |
| C6:C7 | 1.358 |
| C7:C8 | 1.432 |
| C8:C9 | 1.354 |
| C9:O10 | 1.362 |
| C5-C3 | 1.497 |
| O10:C6 | 1.360 |

| angle | value (degrees) |
| --- | --- |
| C1-C2-C3 | 178.9 |
| C2-C3-N4 | 120.4 |
| C2-C3-C5 | 120.4 |
| N4-C3-C5 | 59.0 |
| C3-N4-C5 | 61.2 |
| N4-C5-C6 | 120.4 |
| N4-C5-C3 | 59.8 |
| C6-C5-C3 | 121.7 |
| C5-C6-C7 | 132.3 |
| C5-C6-O10 | 117.4 |
| C7-C6-O10 | 110.3 |
| C6-C7-C8 | 106.2 |
| C7-C8-C9 | 106.1 |
| C8-C9-O10 | 110.5 |

O=C1OC[C@@H](c2ccco2)[C@H]1c1ccc(Cl)cc1

| bond | length (Å) |
| --- | --- |
| O1=C2 | 1.194 |
| C2-O3 | 1.357 |
| O3-C4 | 1.436 |
| C4-C5 | 1.525 |
| C5-C6 | 1.488 |
| C6:C7 | 1.358 |
| C7:C8 | 1.433 |
| C8:C9 | 1.354 |
| C9:O10 | 1.360 |
| C5-C11 | 1.548 |
| C11-C12 | 1.500 |
| C12:C13 | 1.393 |
| C13:C14 | 1.389 |
| C14:C15 | 1.387 |
| C15-Cl16 | 1.732 |
| C15:C17 | 1.388 |
| C17:C18 | 1.389 |
| C11-C2 | 1.524 |
| C18:C12 | 1.394 |
| O10:C6 | 1.361 |

| angle | value (degrees) |
| --- | --- |
| O1-C2-O3 | 122.3 |
| O1-C2-C11 | 128.5 |
| O3-C2-C11 | 109.2 |
| C2-O3-C4 | 110.3 |
| O3-C4-C5 | 105.6 |
| C4-C5-C6 | 112.2 |
| C4-C5-C11 | 100.2 |
| C6-C5-C11 | 112.1 |
| C5-C6-C7 | 133.7 |
| C5-C6-O10 | 115.9 |
| C7-C6-O10 | 110.2 |
| C6-C7-C8 | 106.2 |
| C7-C8-C9 | 106.0 |
| C8-C9-O10 | 110.6 |

CN[C@@H]1C[C@@H]2CCN[C@@H]([Si](C)(C)C)[C@@H]2CCN1

| bond | length (Å) |
| --- | --- |
| C1-N2 | 1.454 |
| N2-C3 | 1.456 |
| C3-C4 | 1.532 |
| C4-C5 | 1.535 |
| C5-C6 | 1.530 |
| C6-C7 | 1.522 |
| C7-N8 | 1.457 |
| N8-C9 | 1.469 |
| C9-Si10 | 1.905 |
| Si10-C11 | 1.864 |
| Si10-C12 | 1.876 |
| Si10-C13 | 1.873 |
| C9-C14 | 1.545 |
| C14-C15 | 1.536 |
| C15-C16 | 1.532 |
| C16-N17 | 1.455 |
| N17-C3 | 1.455 |
| C14-C5 | 1.540 |

| angle | value (degrees) |
| --- | --- |
| C1-N2-C3 | 113.8 |
| N2-C3-C4 | 109.5 |
| N2-C3-N17 | 105.7 |
| C4-C3-N17 | 113.8 |
| C3-C4-C5 | 117.0 |
| C4-C5-C6 | 109.0 |
| C4-C5-C14 | 114.6 |
| C6-C5-C14 | 111.4 |
| C5-C6-C7 | 112.3 |
| C6-C7-N8 | 112.8 |
| C7-N8-C9 | 111.7 |
| N8-C9-Si10 | 112.1 |
| N8-C9-C14 | 114.6 |
| Si10-C9-C14 | 115.3 |

CN[C@@H]1C[C@@H]2CCN[C@H]([Si](C)(C)C)[C@H]2CCN1

| bond | length (Å) |
| --- | --- |
| C1-N2 | 1.455 |
| N2-C3 | 1.455 |
| C3-C4 | 1.527 |
| C4-C5 | 1.530 |
| C5-C6 | 1.528 |
| C6-C7 | 1.513 |
| C7-N8 | 1.455 |
| N8-C9 | 1.467 |
| C9-Si10 | 1.908 |
| Si10-C11 | 1.876 |
| Si10-C12 | 1.874 |
| Si10-C13 | 1.868 |
| C9-C14 | 1.541 |
| C14-C15 | 1.532 |
| C15-C16 | 1.531 |
| C16-N17 | 1.454 |
| N17-C3 | 1.450 |
| C14-C5 | 1.541 |

| angle | value (degrees) |
| --- | --- |
| C1-N2-C3 | 113.0 |
| N2-C3-C4 | 107.8 |
| N2-C3-N17 | 107.8 |
| C4-C3-N17 | 113.3 |
| C3-C4-C5 | 118.5 |
| C4-C5-C6 | 107.7 |
| C4-C5-C14 | 115.0 |
| C6-C5-C14 | 111.7 |
| C5-C6-C7 | 111.7 |
| C6-C7-N8 | 108.5 |
| C7-N8-C9 | 112.1 |
| N8-C9-Si10 | 107.2 |
| N8-C9-C14 | 109.9 |
| Si10-C9-C14 | 113.7 |

N#Cc1ccc([C@@H]2CCC=C[C@@H]2CN)cc1

| bond | length (Å) |
| --- | --- |
| N1#C2 | 1.158 |
| C2-C3 | 1.434 |
| C3:C4 | 1.395 |
| C4:C5 | 1.387 |
| C5:C6 | 1.398 |
| C6-C7 | 1.512 |
| C7-C8 | 1.537 |
| C8-C9 | 1.524 |
| C9-C10 | 1.499 |
| C10=C11 | 1.335 |
| C11-C12 | 1.505 |
| C12-C13 | 1.527 |
| C13-N14 | 1.462 |
| C6:C15 | 1.399 |
| C15:C16 | 1.388 |
| C16:C3 | 1.395 |
| C12-C7 | 1.541 |

| angle | value (degrees) |
| --- | --- |
| N1-C2-C3 | 180.0 |
| C2-C3-C4 | 120.1 |
| C2-C3-C16 | 120.1 |
| C4-C3-C16 | 119.8 |
| C3-C4-C5 | 119.5 |
| C4-C5-C6 | 121.6 |
| C5-C6-C7 | 118.5 |
| C5-C6-C15 | 118.0 |
| C7-C6-C15 | 123.5 |
| C6-C7-C8 | 111.2 |
| C6-C7-C12 | 115.9 |
| C8-C7-C12 | 109.2 |
| C7-C8-C9 | 112.5 |
| C8-C9-C10 | 111.5 |

CC(=O)c1ccccc1CO

| bond | length (Å) |
| --- | --- |
| C1-C2 | 1.509 |
| C2=O3 | 1.220 |
| C2-C4 | 1.491 |
| C4:C5 | 1.398 |
| C5:C6 | 1.388 |
| C6:C7 | 1.388 |
| C7:C8 | 1.390 |
| C8:C9 | 1.393 |
| C9-C10 | 1.511 |
| C10-O11 | 1.412 |
| C9:C4 | 1.410 |

| angle | value (degrees) |
| --- | --- |
| C1-C2-O3 | 119.5 |
| C1-C2-C4 | 118.6 |
| O3-C2-C4 | 121.9 |
| C2-C4-C5 | 118.7 |
| C2-C4-C9 | 121.8 |
| C5-C4-C9 | 119.5 |
| C4-C5-C6 | 121.2 |
| C5-C6-C7 | 119.4 |
| C6-C7-C8 | 119.8 |
| C7-C8-C9 | 121.8 |
| C8-C9-C10 | 118.3 |
| C8-C9-C4 | 118.3 |
| C10-C9-C4 | 123.4 |
| C9-C10-O11 | 113.1 |